Computed conformers (isolated molecules, atoms numbered as in the SMILES, hydrogens last, ±0.4 kJ/mol)

C=C[C@H](OC/C=C\N(C)C)c1ccc(C)cc1

conformer: shape | energy above the lowest (kJ/mol)
- 1: C1-C2-C3-O4 2°; C2-C3-O4-C5 176°; C3-O4-C5-C6 -56°; O4-C5-C6-C7 -69°; C6-C7-N8-C9 -13° | 0.00
- 2: C1-C2-C3-O4 1°; C2-C3-O4-C5 175°; C3-O4-C5-C6 -57°; O4-C5-C6-C7 -60°; C6-C7-N8-C9 149° | 4.82
- 3: C1-C2-C3-O4 1°; C2-C3-O4-C5 169°; C3-O4-C5-C6 -174°; O4-C5-C6-C7 -86°; C6-C7-N8-C9 155° | 4.86
- 4: C1-C2-C3-O4 -120°; C2-C3-O4-C5 70°; C3-O4-C5-C6 61°; O4-C5-C6-C7 59°; C6-C7-N8-C9 -6° | 6.27
- 5: C1-C2-C3-O4 -124°; C2-C3-O4-C5 167°; C3-O4-C5-C6 -173°; O4-C5-C6-C7 -105°; C6-C7-N8-C9 -172° | 8.70

O=C(/C=C\O)Cc1ccccc1

- 1: O1-C2-C3-C4 0°; C3-C4-O5-H15 0°; O1-C2-C6-C7 -108°; C2-C6-C7-C8 -114°; hydrogen bond O5-H···O1 1.69 Å | 0.00
- 2: O1-C2-C3-C4 0°; C3-C4-O5-H15 0°; O1-C2-C6-C7 106°; C2-C6-C7-C8 -58°; hydrogen bond O5-H···O1 1.68 Å | 0.21
- 3: O1-C2-C3-C4 1°; C3-C4-O5-H15 0°; O1-C2-C6-C7 127°; C2-C6-C7-C8 -64°; hydrogen bond O5-H···O1 1.68 Å | 0.31
- 4: O1-C2-C3-C4 0°; C3-C4-O5-H15 0°; O1-C2-C6-C7 18°; C2-C6-C7-C8 -72°; hydrogen bond O5-H···O1 1.69 Å | 4.50

CC(C)N1CCC[C@H]2C[C@H](P(C)C)N[C@@H]21

- 1: C1-C2-N4-C5 72°; C9-C10-P11-C12 173°; C2 on N4 equatorial; C9 on C8 equatorial; N14 on C15 equatorial | 0.00
- 2: C1-C2-N4-C5 67°; C9-C10-P11-C12 -167°; C2 on N4 equatorial; C9 on C8 equatorial; N14 on C15 equatorial | 1.34
- 3: C1-C2-N4-C5 -81°; C9-C10-P11-C12 174°; C2 on N4 equatorial; C9 on C8 equatorial; N14 on C15 equatorial | 1.67
- 4: C1-C2-N4-C5 67°; C9-C10-P11-C12 -46°; C2 on N4 equatorial; C9 on C8 equatorial; N14 on C15 equatorial | 5.66
- 5: C1-C2-N4-C5 -80°; C9-C10-P11-C12 -167°; C2 on N4 equatorial; C9 on C8 equatorial; N14 on C15 equatorial | 6.72

CC(C)N1CCC[C@H]2C[C@@H](P(C)C)N[C@@H]21

- 1: C1-C2-N4-C5 -56°; C9-C10-P11-C12 -68°; C2 on N4 equatorial; C9 on C8 equatorial; N14 on C15 equatorial | 0.00
- 2: C1-C2-N4-C5 -55°; C9-C10-P11-C12 59°; C2 on N4 equatorial; C9 on C8 equatorial; N14 on C15 equatorial | 8.04
- 3: C1-C2-N4-C5 153°; C9-C10-P11-C12 58°; C2 on N4 equatorial; C9 on C8 equatorial; N14 on C15 equatorial | 10.05
- 4: C1-C2-N4-C5 39°; C9-C10-P11-C12 178°; C2 on N4 equatorial; C9 on C8 equatorial; N14 on C15 equatorial | 12.79
- 5: C1-C2-N4-C5 73°; C9-C10-P11-C12 76° | 19.59

O=CN(CCCO)CCc1ccccc1

- 1: O1-C2-N3-C4 5°; C2-N3-C4-C5 -92°; N3-C4-C5-C6 61°; C4-C5-C6-O7 60°; C5-C6-O7-H23 -81°; hydrogen bond O7-H···O1 1.91 Å | 0.00
- 2: O1-C2-N3-C4 3°; C2-N3-C4-C5 -78°; N3-C4-C5-C6 -57°; C4-C5-C6-O7 -57°; C5-C6-O7-H23 -172° | 9.54
- 3: O1-C2-N3-C4 -174°; C2-N3-C4-C5 -104°; N3-C4-C5-C6 72°; C4-C5-C6-O7 61°; C5-C6-O7-H23 68° | 10.54
- 4: O1-C2-N3-C4 -179°; C2-N3-C4-C5 -107°; N3-C4-C5-C6 -179°; C4-C5-C6-O7 -62°; C5-C6-O7-H23 179° | 12.15
- 5: O1-C2-N3-C4 179°; C2-N3-C4-C5 107°; N3-C4-C5-C6 179°; C4-C5-C6-O7 -177°; C5-C6-O7-H23 -62° | 16.96

COC(=O)COC(=O)OCCCl

- 1: C1-O2-C3-O4 0°; O2-C3-C5-O6 177°; C3-C5-O6-C7 -72°; C5-O6-C7-O8 -6°; O6-C7-O9-C10 -179° | 0.00
- 2: C1-O2-C3-O4 -1°; O2-C3-C5-O6 -176°; C3-C5-O6-C7 72°; C5-O6-C7-O8 5°; O6-C7-O9-C10 179° | 1.96
- 3: C1-O2-C3-O4 -3°; O2-C3-C5-O6 -13°; C3-C5-O6-C7 -69°; C5-O6-C7-O8 -2°; O6-C7-O9-C10 180° | 3.77
- 4: C1-O2-C3-O4 -3°; O2-C3-C5-O6 -14°; C3-C5-O6-C7 -69°; C5-O6-C7-O8 -2°; O6-C7-O9-C10 180° | 5.37
- 5: C1-O2-C3-O4 1°; O2-C3-C5-O6 -179°; C3-C5-O6-C7 -63°; C5-O6-C7-O8 164°; O6-C7-O9-C10 169° | 6.70